Electron affinities of radicals, computed (isolated molecules, 298.15 K, machine-learned potential, ±0.5 kcal/mol):

radical             anion                electron affinity (kcal/mol)
[O]Nc1ccccn1        [O-]Nc1ccccn1        29.9
CC(=O)[C]1CCOCC1    CC(=O)[C-]1CCOCC1    38.0
O[N]c1ccccn1        O[N-]c1ccccn1        40.7
CC(=O)[CH]C(C)=CS   CC(=O)[CH-]C(C)=CS   43.9
[CH2]C(=O)C1CCOCC1  [CH2-]C(=O)C1CCOCC1  46.6
CC(=O)CC(C)=C[S]    CC(=O)CC(C)=C[S-]    56.1
[C]#CC1CC1N         [C-]#CC1CC1N         67.8